## Geometry (calculated, isolated molecules, Å, at the energy minimum)

### CP(C)c1cncc(N(O)/C=N/OB(O)O)c1, C8H13BN3O4P

30
CP(C)c1cncc(N(O)/C=N/OB(O)O)c1 C8H13BN3O4P
P 0.51 -1.82 -3.02
N -2.52 -0.45 -0.70
C -0.03 2.40 1.47
H 1.05 0.81 -1.54
C -1.72 -1.13 -1.52
O 0.70 3.02 -0.61
H 2.13 -0.06 -3.50
H 1.49 -3.95 -2.43
H 0.49 3.29 1.82
O -0.09 0.98 5.73
C 0.06 0.44 -1.32
C 0.84 -3.24 -1.91
H 2.85 -1.67 -3.53
C 2.16 -1.02 -2.99
C -0.77 1.17 -0.48
H -2.15 -2.04 -1.94
C -0.42 -0.75 -1.86
H 2.54 -0.88 -1.97
O -0.03 1.76 3.56
O -1.08 -0.36 4.04
N -0.36 2.40 0.12
C -2.05 0.69 -0.20
N -0.38 1.45 2.23
H -2.70 1.26 0.46
H 1.32 -2.92 -0.98
H -1.21 -0.34 3.09
H -0.39 0.27 6.30
H 0.25 3.71 -1.10
B -0.42 0.76 4.44
H -0.09 -3.75 -1.67

Rotational constants (GHz): 0.639, 0.204, 0.187

### C#C[C@H]1SCCc2cncc(CO[C@@H]3CCCCCN3)c21, C17H22N2OS

43
C#C[C@H]1SCCc2cncc(CO[C@@H]3CCCCCN3)c21 C17H22N2OS
H 3.15 -0.51 -0.84
C -1.47 0.53 -4.29
C -2.05 -3.10 -3.01
H -0.95 -4.38 -1.70
C 0.86 0.89 -0.96
C 0.49 0.54 1.37
N 1.66 1.29 1.75
H 0.91 3.21 1.57
H -1.07 2.36 4.63
H 1.18 1.84 4.26
C -1.36 1.88 2.55
C -0.70 0.52 2.33
C -1.36 -0.74 -1.95
C 0.29 -2.70 -2.08
H -1.92 -2.57 -3.96
S -2.70 -1.95 -1.79
H -1.34 2.43 1.61
C 0.02 -1.37 -1.78
H 2.24 0.73 2.37
H -1.06 3.74 3.57
H 1.17 3.59 4.20
H -1.43 -0.17 1.89
H -1.52 -0.04 -1.14
C -1.43 -0.03 -3.23
H -0.38 0.08 3.28
H 0.83 -0.49 1.23
H 1.83 1.35 -0.73
N 2.62 -2.40 -1.49
C 1.48 2.63 2.30
C 1.61 -3.14 -1.91
C 1.07 -0.56 -1.33
C -0.72 2.71 3.66
H -1.52 1.04 -5.22
H 2.47 3.08 2.35
H -0.31 -4.31 -3.33
C -0.74 -3.71 -2.53
O -0.02 1.04 0.15
C 0.82 2.70 3.68
H -2.41 1.73 2.80
H 1.84 -4.18 -2.15
H 0.40 1.44 -1.78
C 2.33 -1.12 -1.20
H -2.80 -3.87 -3.16

Rotational constants (GHz): 0.491, 0.176, 0.156